# Calculated isomers of C15H26FN3O4 (isolated molecules, 298.15 K, machine-learned potential, ±0.014 eV)

isomer	ΔH relative to the lowest isomer listed (eV)
O=C[C@H]1[C@H](C(=O)O)CCCN1CN[C@@H](CCO)[C@]1(F)CCNC1	0.117
O=C[C@H]1[C@H](C(=O)O)CCCN1CN[C@@H](CCO)[C@@]1(F)CCNC1	0.058
O=C[C@H]1[C@@H](C(=O)O)CCCN1CN[C@H](CCO)[C@]1(F)CCNC1	0.003
O=C[C@H]1[C@H](C(=O)O)CCCN1CN[C@H](CCO)[C@]1(F)CCNC1	0.000